Tautomers, computed (gas phase, 298.15 K, machine-learned potential, ±0.6 kcal/mol)

tautomer A: tautomer B | ΔH (A to B) (kcal/mol) | ΔG (A to B) (kcal/mol) | B at equilibrium (%)
- CN(C)c1cccc2c1=NC(=CO)C=2: CN(C)c1cccc2cc(C=O)[nH]c12 | -23.3 | -23.6 | >99
- CN(C)c1cccc2c1=NC(C=O)C=2: CN(C)c1cccc2cc(C=O)[nH]c12 | -33.5 | -32.8 | >99
- CN(C)c1cccc2c1N=C(N)C2: CN(C)c1cccc2cc(N)[nH]c12 | -1.9 | -1.7 | 94
- CN(C)c1cccc2c1NC(=N)C2: CN(C)c1cccc2cc(N)[nH]c12 | -1.4 | -1.5 | 93
- CN(C)c1cccc2c1N=C(O)C2: CN(C)c1cccc2cc(O)[nH]c12 | 1.2 | 0.8 | 19
- CN(C)c1cccc2c1NC(=O)C2: CN(C)c1cccc2cc(O)[nH]c12 | 13.2 | 13.1 | <1
- COC(=O)C1=CC2=CC=CC(C(=O)O)C2=N1: COC(=O)c1cc2cccc(C(=O)O)c2[nH]1 | -42.6 | -42.4 | >99
- COC(O)=C1C=c2cccc(C(=O)O)c2=N1: COC(=O)c1cc2cccc(C(=O)O)c2[nH]1 | -33.9 | -34.2 | >99
- COC(=O)C1C=c2cccc(C(=O)O)c2=N1: COC(=O)c1cc2cccc(C(=O)O)c2[nH]1 | -37.0 | -36.9 | >99